Computed positions (Å) and forces (kJ/mol/Å, ±0.9), one bond to hydrogen stretched or pressed. Atoms in the order of the SMILES, hydrogens last

molecule         bond    relaxed length (Å)  length (Å)  force on H, away from its neighbour (kJ/mol/Å)  energy above the relaxed shape (kJ/mol)
CCC(=O)/N=C\C=O  C6–H14  1.087               1.413       -440.8                                          97.7
C[S@](=O)CSSCO   C1–H11  1.089               1.415       -440.2                                          97.2

CCC(=O)/N=C\C=O

15
positions, forces
C -1.802 -1.546 0.146 0.9 -2.6 -1.7
C -0.630 -0.824 0.783 -0.9 1.2 3.1
C 0.491 -0.570 -0.191 -4.0 -9.9 -11.1
O 0.519 -0.969 -1.330 -0.7 3.8 8.1
N 1.596 0.099 0.385 31.2 64.1 -4.0
C 1.878 1.300 0.081 308.5 99.0 177.7
C 1.065 2.164 -0.829 33.6 39.5 6.8
O 1.410 3.290 -1.092 -10.3 -8.5 -3.1
H -2.586 -1.714 0.881 0.0 0.3 0.0
H -2.216 -0.968 -0.677 -0.2 0.0 0.2
H -1.488 -2.508 -0.254 -0.7 1.9 0.6
H -0.929 0.140 1.205 0.5 -1.4 -0.6
H -0.210 -1.391 1.616 0.1 1.5 -0.9
H 3.026 1.909 0.636 -359.8 -182.5 -177.9
H 0.139 1.728 -1.233 1.8 -6.2 2.9

C[S@](=O)CSSCO

16
positions, forces
C 1.175 -1.497 -1.714 -190.3 -225.3 -212.7
S 0.372 0.101 -1.697 -20.3 -7.6 -18.6
O 1.124 0.911 -0.700 5.1 -9.5 0.8
C -1.187 -0.429 -0.925 -2.1 0.2 -1.3
S -1.025 -1.163 0.718 0.6 -1.0 -1.0
S -1.670 0.289 1.981 -0.2 0.8 0.6
C -0.171 1.298 2.307 0.8 -0.3 1.0
O 0.061 2.306 1.390 1.2 -1.3 -1.7
H 2.167 -1.336 -2.129 -9.4 -16.7 -18.6
H 1.247 -1.863 -0.692 -14.1 -19.6 -7.5
H 0.442 -2.385 -2.537 229.0 276.4 254.8
H -1.814 0.458 -0.855 0.7 0.6 1.1
H -1.641 -1.147 -1.610 1.4 1.6 1.4
H -0.379 1.753 3.275 0.3 -0.8 -0.9
H 0.659 0.594 2.394 -1.3 1.2 0.1
H 0.471 1.904 0.604 -1.2 1.2 2.6